Vibrations, calculated (isolated molecules, harmonic):

**C=CO[C@@H](/C=C/[SiH3])CF, C6H11FOSi**

Vibrational wavenumbers, cm⁻¹: 62, 74, 100, 104, 143, 152, 200, 234, 267, 274, 384, 458, 593, 629, 646, 671, 709, 811, 830, 836, 873, 948, 956, 974, 982, 988, 997, 1021, 1079, 1128, 1152, 1228, 1246, 1284, 1300, 1335, 1360, 1389, 1431, 1448, 1501, 1666, 1684, 2250, 2251, 2255, 3026, 3065, 3125, 3132, 3143, 3180, 3210, 3275
Zero-point energy: 407 kJ/mol
Entropy at 298.15 K (vibrations below 60 cm^-1 counted as 60): 437.9 J/(mol K)
Rotational constants (GHz): 1.796, 0.744, 0.568

**C=CO[C@@H](/C=C\[SiH3])CF, C6H11FOSi**

Vibrational wavenumbers, cm⁻¹: 60, 86, 111, 149, 165, 194, 229, 254, 289, 348, 420, 466, 601, 629, 655, 671, 710, 744, 816, 839, 861, 943, 965, 973, 984, 987, 994, 1011, 1078, 1104, 1151, 1205, 1236, 1290, 1313, 1357, 1384, 1398, 1430, 1448, 1500, 1652, 1682, 2242, 2260, 2265, 3043, 3066, 3125, 3128, 3147, 3181, 3214, 3275
Zero-point energy: 409 kJ/mol
Entropy at 298.15 K (vibrations below 60 cm^-1 counted as 60): 423.6 J/(mol K)
Rotational constants (GHz): 1.549, 1.048, 0.820

**c1cc(CN[C@@H]2CCCCS2)cnn1, C10H15N3S**

Vibrational wavenumbers, cm⁻¹: 15, 25, 50, 94, 162, 187, 218, 283, 294, 350, 373, 378, 404, 443, 462, 492, 566, 623, 644, 677, 703, 756, 768, 812, 826, 844, 870, 893, 940, 953, 979, 987, 1000, 1013, 1040, 1054, 1072, 1087, 1110, 1113, 1146, 1159, 1170, 1197, 1251, 1261, 1278, 1284, 1296, 1310, 1320, 1337, 1371, 1380, 1391, 1397, 1416, 1474, 1477, 1484, 1488, 1494, 1497, 1516, 1599, 1634, 3000, 3018, 3026, 3030, 3042, 3071, 3072, 3076, 3082, 3095, 3104, 3174, 3189, 3206, 3549
Zero-point energy: 646 kJ/mol
Entropy at 298.15 K (vibrations below 60 cm^-1 counted as 60): 469.2 J/(mol K)
Rotational constants (GHz): 1.550, 0.307, 0.284

**COc1nnc2c(C(C)(C)C)nncc2n1, C10H13N5O**

Vibrational wavenumbers, cm⁻¹: 41, 73, 111, 142, 147, 184, 196, 214, 228, 252, 281, 286, 302, 322, 336, 379, 391, 450, 452, 491, 524, 551, 577, 594, 670, 706, 754, 771, 829, 854, 888, 934, 950, 954, 960, 969, 1015, 1034, 1054, 1054, 1089, 1151, 1186, 1221, 1244, 1252, 1264, 1303, 1317, 1370, 1396, 1398, 1402, 1426, 1436, 1447, 1483, 1490, 1495, 1496, 1498, 1507, 1511, 1512, 1531, 1586, 1597, 1623, 3035, 3036, 3044, 3064, 3105, 3107, 3122, 3137, 3142, 3143, 3147, 3187, 3190
Zero-point energy: 608 kJ/mol
Entropy at 298.15 K (vibrations below 60 cm^-1 counted as 60): 494.5 J/(mol K)
Rotational constants (GHz): 1.120, 0.358, 0.289

**N#CC1=C[C@@H](c2cccs2)C1, C9H7NS**

Vibrational wavenumbers, cm⁻¹: 32, 50, 125, 171, 176, 282, 339, 357, 514, 516, 547, 591, 603, 619, 664, 711, 760, 840, 856, 875, 897, 916, 946, 979, 1004, 1062, 1098, 1108, 1183, 1194, 1211, 1226, 1252, 1276, 1321, 1404, 1480, 1484, 1580, 1639, 2272, 3069, 3074, 3136, 3208, 3218, 3226, 3258
Zero-point energy: 349 kJ/mol
Entropy at 298.15 K (vibrations below 60 cm^-1 counted as 60): 409.4 J/(mol K)
Rotational constants (GHz): 3.013, 0.510, 0.466

**CC(=O)N[C@@H]1CC[C@@H]2CCCC[C@@H]21, C11H19NO**

Vibrational wavenumbers, cm⁻¹: 26, 43, 66, 83, 120, 179, 193, 234, 302, 317, 329, 377, 408, 428, 461, 528, 587, 602, 607, 653, 689, 787, 813, 837, 863, 869, 912, 923, 946, 972, 992, 1011, 1025, 1042, 1059, 1063, 1067, 1094, 1115, 1132, 1165, 1178, 1206, 1224, 1244, 1265, 1281, 1286, 1297, 1310, 1314, 1340, 1352, 1359, 1370, 1377, 1388, 1391, 1404, 1407, 1423, 1480, 1487, 1491, 1493, 1495, 1497, 1507, 1520, 1545, 1743, 3006, 3015, 3019, 3025, 3028, 3038, 3057, 3057, 3061, 3064, 3070, 3074, 3075, 3080, 3095, 3113, 3140, 3149, 3651
Zero-point energy: 762 kJ/mol
Entropy at 298.15 K (vibrations below 60 cm^-1 counted as 60): 470.1 J/(mol K)
Rotational constants (GHz): 1.507, 0.486, 0.433